Distorted molecules: computed positions (bohr) and forces (hartree/bohr, ±0.00018); atoms in the order of the SMILES, hydrogens last

CC(=O)O/C=C/C(=O)OCCl:

Energy above the relaxed shape: 0.1915 hartree

atom x y z Fx Fy Fz
C1 4.461 -2.504 5.538 -0.0207 0.0352 0.1973
C2 1.860 -1.907 5.027 -0.1255 -0.0742 -0.0675
O3 -0.314 -2.859 5.654 0.1049 0.0563 -0.0027
O4 2.095 -0.978 2.592 0.0236 0.0220 -0.0355
C5 0.200 -0.441 0.960 -0.0540 0.0019 0.0715
C6 0.489 0.341 -1.467 0.0766 0.0169 0.0399
C7 -1.477 1.583 -2.567 -0.2327 -0.0802 0.0116
O8 -3.905 0.908 -1.737 0.1072 0.0530 -0.0265
O9 -1.395 2.342 -4.892 0.0341 0.0327 -0.0099
C10 -3.612 2.984 -6.312 0.0284 0.0539 0.0088
Cl11 -4.544 0.364 -7.802 -0.0140 -0.0359 -0.0316
H12 3.958 -3.415 7.808 0.0269 0.0127 -0.0620
H13 5.456 -3.808 4.539 0.0216 -0.0286 -0.0360
H14 5.421 -0.736 6.323 -0.0026 -0.0245 -0.0269
H15 -1.652 -0.534 2.347 0.0348 0.0036 -0.0600
H16 2.274 0.970 -2.345 0.0016 -0.0213 0.0134
H17 -5.288 3.630 -5.254 0.0209 0.0030 0.0046
H18 -2.662 4.509 -7.558 -0.0311 -0.0266 0.0113

C[S@](=O)/C=C\CC(C)(C)C:

Energy above the relaxed shape: 0.0630 hartree

atom x y z Fx Fy Fz
C1 -4.754 -4.479 0.078 -0.0537 -0.0292 0.0242
S2 -2.207 -4.244 2.097 0.0105 -0.0670 0.0727
O3 -3.004 -5.864 4.504 0.0193 0.0339 -0.0535
C4 -2.470 -1.210 3.160 -0.0887 0.0320 0.0256
C5 -0.922 0.700 2.862 0.0519 0.0242 -0.0171
C6 1.713 0.397 1.615 0.0029 -0.0528 0.0215
C7 2.151 1.571 -0.897 -0.0839 0.0217 -0.0037
C8 0.234 0.489 -2.755 -0.0221 -0.0199 -0.0336
C9 4.658 1.320 -1.804 0.0500 -0.0493 -0.0555
C10 1.548 4.293 -0.704 -0.0143 0.0730 -0.0293
H11 -4.915 -6.482 -0.621 0.0009 0.0181 0.0169
H12 -6.570 -3.783 1.027 0.0260 -0.0136 -0.0136
H13 -4.338 -3.446 -1.495 0.0079 0.0355 -0.0449
H14 -4.468 -0.722 4.104 0.0452 -0.0188 -0.0185
H15 -1.365 2.639 3.581 0.0012 -0.0232 -0.0056
H16 3.098 1.189 2.895 0.0044 0.0007 0.0079
H17 2.246 -1.738 1.349 -0.0138 0.0358 0.0124
H18 -1.801 0.717 -2.293 0.0143 0.0088 0.0059
H19 0.413 1.168 -4.742 0.0043 0.0059 0.0155
H20 0.343 -1.564 -3.050 0.0099 -0.0007 0.0086
H21 5.995 2.208 -0.640 0.0211 0.0079 0.0199
H22 4.983 2.082 -3.750 -0.0093 -0.0022 0.0151
H23 5.053 -0.763 -2.004 0.0065 0.0183 0.0051
H24 -0.413 4.872 -0.324 0.0007 -0.0149 0.0059
H25 1.774 5.230 -2.624 0.0046 -0.0113 0.0185
H26 2.665 5.488 0.584 0.0043 -0.0126 -0.0004

Cc1ccc(-c2cccc(N)c2)cc1:

Energy above the relaxed shape: 0.3267 hartree

atom x y z Fx Fy Fz
C1 -6.163 5.385 3.325 -0.0699 0.0386 -0.2772
C2 -4.310 3.881 2.117 -0.0577 -0.1858 0.0545
C3 -4.718 1.000 2.329 0.1318 0.0732 -0.0441
C4 -3.065 -0.868 1.487 0.0830 0.3734 0.0094
C5 -0.730 0.242 0.556 0.0566 0.0183 0.0011
C6 1.543 -1.344 -0.313 -0.0752 -0.0452 0.0275
C7 1.583 -3.799 1.031 0.0850 -0.0070 -0.0615
C8 3.538 -5.463 0.160 0.0411 0.0182 0.0092
C9 5.357 -4.648 -2.019 -0.0438 -0.1142 0.1081
C10 4.912 -2.554 -3.170 -0.0288 0.0643 -0.0487
N11 6.363 -1.987 -5.278 -0.0133 0.0519 0.0171
C12 2.851 -0.923 -2.518 0.0330 -0.1369 0.0915
C13 -0.203 2.926 0.675 0.0650 -0.1034 -0.0558
C14 -2.066 4.336 1.283 -0.0170 0.1914 0.0115
H15 -6.507 5.497 5.014 -0.0217 0.0180 0.1848
H16 -6.049 7.212 1.951 -0.0090 -0.0230 0.0528
H17 -8.534 4.541 2.368 0.0672 0.0221 0.0300
H18 -6.301 0.279 2.523 -0.1634 -0.0502 0.0380
H19 -3.144 -2.471 1.321 -0.0366 -0.3083 -0.0230
H20 0.758 -4.354 2.766 -0.0172 0.0081 0.0110
H21 4.239 -7.089 1.541 -0.0214 0.0301 -0.0395
H22 6.742 -6.028 -2.667 -0.0012 0.0065 0.0050
H23 7.051 -3.460 -6.072 0.0195 -0.0383 -0.0245
H24 5.377 -0.911 -6.466 0.0013 0.0057 -0.0122
H25 2.785 0.697 -3.200 -0.0124 0.1447 -0.0727
H26 1.443 3.935 -0.158 -0.0060 -0.0244 0.0105
H27 -1.859 6.509 1.218 0.0113 -0.0276 -0.0030

N#Cc1cccnc1C=[N+]=[N-]:

Energy above the relaxed shape: 0.0135 hartree

atom x y z Fx Fy Fz
N1 -4.686 4.220 1.228 -0.0572 0.0367 0.0044
C2 -2.859 3.117 1.126 0.0409 -0.0303 -0.0028
C3 -0.692 1.599 0.892 0.0397 0.0143 0.0037
C4 1.676 2.430 1.822 -0.0360 0.0121 0.0154
C5 3.713 0.900 1.559 0.0370 -0.0110 -0.0060
C6 3.543 -1.312 0.187 -0.0510 -0.0162 -0.0255
N7 1.294 -2.099 -0.935 0.0474 0.0191 0.0261
C8 -0.709 -0.609 -0.535 -0.0112 -0.0244 -0.0126
C9 -3.008 -1.519 -1.700 -0.0316 0.0605 0.0300
N10 -2.998 -3.581 -2.890 0.0033 -0.0554 -0.0339
N11 -2.913 -5.435 -3.983 -0.0013 0.0118 0.0078
H12 1.823 4.171 2.936 -0.0032 -0.0070 -0.0085
H13 5.569 1.423 2.249 -0.0041 0.0021 0.0028
H14 5.113 -2.550 -0.164 0.0045 -0.0008 0.0018
H15 -4.870 -0.530 -1.524 0.0226 -0.0116 -0.0026

CO[C@](O)(S)Cc1ccc(N)cc1:

Energy above the relaxed shape: 0.2036 hartree

atom x y z Fx Fy Fz
C1 -4.175 -3.547 3.608 0.0732 0.1033 0.1331
O2 -3.651 -1.986 1.644 -0.0043 0.0026 -0.0360
C3 -3.213 0.408 2.319 -0.0547 0.0832 -0.0687
O4 -1.501 0.886 4.011 -0.0850 -0.0103 0.1139
S5 -6.149 1.844 3.596 -0.0211 0.0031 0.0027
C6 -2.654 2.138 -0.158 -0.0122 -0.2154 -0.0395
C7 -0.126 1.004 -1.068 0.0029 0.2166 0.0837
C8 1.989 2.895 -0.637 -0.0696 -0.0280 0.0109
C9 4.278 2.184 -1.393 0.1217 0.0069 0.0012
C10 4.898 -0.145 -2.650 -0.0374 0.0080 -0.0029
N11 7.482 -0.679 -3.364 -0.1596 -0.1389 -0.0192
C12 2.603 -1.665 -3.189 0.2017 -0.0072 -0.0296
C13 0.416 -0.899 -2.368 -0.0887 -0.1488 -0.0738
H14 -5.595 -2.996 5.075 0.0010 -0.0058 -0.0280
H15 -2.186 -3.531 4.928 -0.0495 -0.0013 -0.0246
H16 -4.035 -5.195 2.963 -0.0134 -0.1417 -0.0498
H17 0.029 1.000 3.460 0.1290 0.0079 -0.0550
H18 -7.802 1.248 1.659 0.0186 0.0017 0.0130
H19 -4.109 1.206 -1.541 0.0172 0.0383 0.0209
H20 -2.570 3.942 0.193 -0.0043 0.0964 0.0169
H21 1.543 4.738 0.287 0.0082 -0.0197 -0.0085
H22 6.181 3.357 -0.857 -0.0518 -0.0189 -0.0145
H23 8.587 0.560 -3.176 0.1050 0.1175 0.0116
H24 7.645 -1.946 -4.847 0.0038 0.0214 0.0199
H25 3.366 -3.364 -4.182 -0.0362 0.0056 0.0052
H26 -1.059 -2.314 -3.046 0.0054 0.0236 0.0171

CC[C@H](O)C(=O)Cc1cccs1:

Energy above the relaxed shape: 0.0532 hartree

atom x y z Fx Fy Fz
C1 0.829 5.669 -1.418 -0.0412 0.0285 -0.0063
C2 -0.274 3.887 0.568 0.0646 0.0673 0.0425
C3 1.492 1.787 1.228 0.0134 -0.0052 0.0598
O4 3.818 2.781 2.432 -0.0777 0.0060 0.0159
C5 2.150 0.172 -0.944 0.0546 0.0101 -0.0259
O6 4.373 0.091 -1.687 -0.0277 -0.0022 0.0117
C7 0.163 -1.187 -2.340 -0.0301 0.0788 -0.0624
C8 -1.228 -2.827 -0.798 -0.0178 -0.0766 0.0457
C9 -0.245 -5.155 0.100 -0.0245 0.0244 -0.0041
C10 -2.007 -6.418 1.692 -0.0373 0.0632 -0.0070
C11 -4.298 -4.941 2.088 0.0631 -0.0375 -0.0196
S12 -4.213 -2.217 0.344 0.0067 -0.0114 0.0045
H13 2.706 6.389 -0.967 -0.0065 0.0020 0.0022
H14 0.875 4.784 -3.233 0.0074 -0.0118 -0.0131
H15 -0.661 7.257 -1.808 0.0332 -0.0210 0.0137
H16 -1.994 3.305 0.076 -0.0699 -0.0309 -0.0245
H17 -0.622 5.047 2.363 0.0084 -0.0178 -0.0213
H18 0.529 0.577 2.696 0.0096 0.0084 -0.0136
H19 5.027 2.210 1.345 0.0508 -0.0185 -0.0372
H20 0.969 -2.071 -3.978 0.0074 -0.0072 -0.0047
H21 -1.287 0.367 -3.265 0.0366 -0.0317 0.0229
H22 1.655 -5.801 -0.431 -0.0119 0.0018 0.0038
H23 -1.636 -8.126 2.601 0.0011 -0.0246 0.0124
H24 -5.842 -5.679 3.139 -0.0124 0.0059 0.0046

O=C=C/C=C/CO:

Energy above the relaxed shape: 0.0153 hartree

atom x y z Fx Fy Fz
O1 6.698 -0.848 -3.832 -0.0530 0.0169 0.0133
C2 4.601 -0.185 -3.301 0.1424 -0.0459 -0.0342
C3 2.413 0.500 -2.759 -0.1042 0.0455 -0.0002
C4 1.144 0.042 -0.376 -0.0250 0.0096 0.0094
C5 -1.244 0.834 0.268 0.0560 -0.0190 -0.0294
C6 -2.291 0.229 2.705 -0.0286 -0.0078 0.0400
O7 -4.621 -1.242 2.530 0.0241 -0.0144 -0.0136
H8 1.407 1.606 -4.260 0.0110 -0.0121 0.0148
H9 2.266 -0.956 0.998 -0.0007 -0.0031 0.0054
H10 -2.357 1.793 -1.117 -0.0081 0.0063 -0.0040
H11 -0.947 -0.703 4.035 -0.0052 0.0041 -0.0141
H12 -2.936 1.929 3.662 0.0006 0.0031 0.0016
H13 -4.130 -2.776 1.597 -0.0092 0.0167 0.0108

CC(=O)O[C@H](C)Cc1ccc(C#N)cc1:

Energy above the relaxed shape: 0.0254 hartree

atom x y z Fx Fy Fz
C1 -3.961 -6.766 -4.116 0.0105 0.0069 -0.0363
C2 -2.457 -4.500 -3.523 -0.0014 -0.0582 0.0964
O3 -2.077 -2.748 -4.739 0.0147 0.0807 -0.0728
O4 -1.516 -4.659 -1.083 0.0040 0.0023 -0.0024
C5 0.035 -2.506 -0.222 -0.0332 -0.0105 -0.0042
C6 1.598 -3.510 1.891 0.0120 0.0001 0.0223
C7 -1.774 -0.344 0.532 0.0402 0.0020 0.0338
C8 -0.238 2.082 0.976 -0.0102 -0.0182 -0.0096
C9 0.261 2.943 3.411 0.0087 0.0068 -0.0018
C10 1.705 5.116 3.766 0.0175 0.0057 -0.0109
C11 2.755 6.414 1.623 -0.0482 -0.0421 0.0159
C12 4.132 8.607 2.048 0.0648 0.0966 0.0021
N13 5.358 10.516 2.256 -0.0467 -0.0724 -0.0051
C14 2.063 5.555 -0.819 0.0171 -0.0012 0.0266
C15 0.719 3.358 -1.155 -0.0135 0.0001 0.0208
H16 -2.649 -8.244 -4.613 0.0029 -0.0073 -0.0020
H17 -5.045 -6.259 -5.781 -0.0043 -0.0061 -0.0003
H18 -5.101 -7.395 -2.634 -0.0163 -0.0063 0.0239
H19 1.153 -1.896 -1.794 0.0087 0.0028 -0.0089
H20 2.850 -2.005 2.656 -0.0083 -0.0092 -0.0051
H21 2.799 -5.062 1.244 -0.0019 0.0027 0.0002
H22 0.426 -4.239 3.477 0.0053 0.0061 -0.0119
H23 -2.718 -0.890 2.308 -0.0013 0.0025 -0.0099
H24 -3.038 -0.013 -0.950 -0.0227 0.0021 -0.0198
H25 -0.347 1.882 5.058 -0.0035 0.0019 -0.0039
H26 2.190 5.733 5.685 -0.0030 -0.0005 -0.0105
H27 2.823 6.519 -2.367 0.0073 0.0143 -0.0225
H28 0.239 2.696 -3.017 0.0009 -0.0016 -0.0038